Conformers, calculated (gas phase, atoms numbered as in the SMILES, hydrogens last, ±0.1 kcal/mol):

**O=C(O)c1nnc(/C=N\O)[nH]1**

conformer	shape	relative energy (kcal/mol)
1	O1-C2-O3-H12 180°; O1-C2-C4-N5 180°; N6-C7-C8-N9 180°; C8-N9-O10-H14 180°; hydrogen bond O3-H···N5 2.18 Å; hydrogen bond N11-H···O10 2.13 Å	0.00
2	O1-C2-O3-H12 0°; O1-C2-C4-N5 -179°; N6-C7-C8-N9 -180°; C8-N9-O10-H14 180°	1.82
3	O1-C2-O3-H12 0°; O1-C2-C4-N5 0°; N6-C7-C8-N9 -180°; C8-N9-O10-H14 -180°; hydrogen bond N11-H···O10 2.13 Å	3.73
4	O1-C2-O3-H12 180°; O1-C2-C4-N5 180°; N6-C7-C8-N9 0°; C8-N9-O10-H14 0°; hydrogen bond O3-H···N5 2.22 Å; hydrogen bond O10-H···N6 1.79 Å	4.37
5	O1-C2-O3-H12 -180°; O1-C2-C4-N5 180°; N6-C7-C8-N9 0°; C8-N9-O10-H14 -180°; hydrogen bond O3-H···N5 2.19 Å	7.75

**CC[C@@]1(CC(=O)c2ccnc(NC(C)=O)n2)CO1**

conformer	shape	relative energy (kcal/mol)
1	C1-C2-C3-C4 -60°; C2-C3-C4-C5 -58°; C3-C4-C5-O6 89°; C4-C5-C7-C8 170°; N10-C11-N12-C13 -170°	0.00
2	C1-C2-C3-C4 -176°; C2-C3-C4-C5 75°; C3-C4-C5-O6 3°; C4-C5-C7-C8 178°; N10-C11-N12-C13 180°	0.43
3	C1-C2-C3-C4 63°; C2-C3-C4-C5 71°; C3-C4-C5-O6 4°; C4-C5-C7-C8 -178°; N10-C11-N12-C13 0°	0.60
4	C1-C2-C3-C4 -60°; C2-C3-C4-C5 -61°; C3-C4-C5-O6 87°; C4-C5-C7-C8 162°; N10-C11-N12-C13 3°	1.36

**Oc1ncc(CCC[C@@H]2COC[C@@H]3CCOC[C@@H]23)[nH]1**

conformer	shape	relative energy (kcal/mol)
1	H20-O1-C2-N3 -1°; C4-C5-C6-C7 111°; C5-C6-C7-C8 -63°; C6-C7-C8-C9 84°; C7-C8-C9-C10 -147°; C8 on C9 equatorial; C14 on C13 equatorial; C17 on C18 equatorial; C12 on C13 equatorial; C9 on C18 equatorial	0.00
2	H20-O1-C2-N3 0°; C4-C5-C6-C7 98°; C5-C6-C7-C8 47°; C6-C7-C8-C9 86°; C7-C8-C9-C10 -59°; hydrogen bond N19-H···O11 1.91 Å	1.94
3	H20-O1-C2-N3 0°; C4-C5-C6-C7 -62°; C5-C6-C7-C8 -57°; C6-C7-C8-C9 -60°; C7-C8-C9-C10 90°; hydrogen bond N19-H···O11 2.07 Å	2.67
4	H20-O1-C2-N3 0°; C4-C5-C6-C7 -119°; C5-C6-C7-C8 55°; C6-C7-C8-C9 65°; C7-C8-C9-C10 -179°	3.54
5	H20-O1-C2-N3 0°; C4-C5-C6-C7 115°; C5-C6-C7-C8 -177°; C6-C7-C8-C9 175°; C7-C8-C9-C10 179°	3.77

**Oc1ncc(CCC[C@@H]2COC[C@@H]3CCOC[C@H]23)[nH]1**

conformer	shape	relative energy (kcal/mol)
1	H20-O1-C2-N3 1°; C4-C5-C6-C7 114°; C5-C6-C7-C8 -85°; C6-C7-C8-C9 60°; C7-C8-C9-C10 -180°; C8 on C9 equatorial; C14 on C13 equatorial; C17 on C18 axial; C12 on C13 axial; C9 on C18 equatorial	0.00
2	H20-O1-C2-N3 -1°; C4-C5-C6-C7 115°; C5-C6-C7-C8 -177°; C6-C7-C8-C9 177°; C7-C8-C9-C10 -176°; C8 on C9 equatorial; C14 on C13 equatorial; C17 on C18 axial; C12 on C13 axial; C9 on C18 equatorial	0.23
3	H20-O1-C2-N3 0°; C4-C5-C6-C7 116°; C5-C6-C7-C8 -53°; C6-C7-C8-C9 -57°; C7-C8-C9-C10 -65°; C8 on C9 equatorial; C14 on C13 equatorial; C17 on C18 axial; C12 on C13 axial; C9 on C18 equatorial	0.32
4	H20-O1-C2-N3 1°; C4-C5-C6-C7 114°; C5-C6-C7-C8 -62°; C6-C7-C8-C9 -175°; C7-C8-C9-C10 -70°; C8 on C9 equatorial; C14 on C13 equatorial; C17 on C18 axial; C12 on C13 axial; C9 on C18 equatorial	0.38
5	H20-O1-C2-N3 0°; C4-C5-C6-C7 -116°; C5-C6-C7-C8 176°; C6-C7-C8-C9 179°; C7-C8-C9-C10 -74°; C8 on C9 equatorial; C14 on C13 equatorial; C17 on C18 axial; C12 on C13 axial; C9 on C18 equatorial	0.95